**Conformers (calculated, gas phase, atoms numbered as in the SMILES, hydrogens last, ±0.4 kJ/mol)**

**Nc1ccc2ccc(CO)cc2n1**

conformer,shape,relative energy (kJ/mol)
1,H14-N1-C2-C3 28°; C7-C8-C9-O10 56°; C8-C9-O10-H22 56°,0.0
2,H14-N1-C2-C3 29°; C7-C8-C9-O10 -44°; C8-C9-O10-H22 174°,5.4
3,H14-N1-C2-C3 166°; C7-C8-C9-O10 -179°; C8-C9-O10-H22 -180°,5.8

**C#CC[C@@H]1N[C@@H]1c1ccc(N)cc1**

conformer,shape,relative energy (kJ/mol)
1,C2-C3-C4-N5 159°; N5-C6-C7-C8 15°; C9-C10-N11-H22 -26°,0.0
2,C2-C3-C4-N5 -84°; N5-C6-C7-C8 -174°; C9-C10-N11-H22 -27°,1.7
3,C2-C3-C4-N5 -84°; N5-C6-C7-C8 -174°; C9-C10-N11-H22 156°,1.7
4,C2-C3-C4-N5 166°; N5-C6-C7-C8 38°; C9-C10-N11-H22 -27°,8.8